Computed geometry and vibrations of CC(=O)CC(=N)OCOC(C)=O, C7H11NO4 (gas phase, Å, at the energy minimum)

23
C7H11NO4
H 1.5445 -2.7002 1.3928
H 3.3305 2.0606 -1.7739
H 2.1095 3.0601 -2.6027
H 2.2859 3.1783 -0.8595
H -3.0566 -1.6685 -0.0026
C 0.9654 -1.7832 1.4273
C 1.3312 1.4033 -1.5239
C -0.4576 -2.0986 1.7897
C -0.9443 0.9775 -1.2494
O 0.0784 1.9221 -1.4301
H -1.8812 1.4810 -1.4619
C 2.3396 2.4935 -1.7030
H -2.3602 -1.2837 2.2851
H 1.3870 -1.1050 2.1703
O -0.8437 -3.2196 2.0292
O -0.8896 0.5846 0.1126
H 1.0122 -1.2685 0.4667
N -2.5415 -0.8912 -0.4023
C -1.4385 -0.9289 1.8332
C -1.7086 -0.4363 0.4378
O 1.5625 0.2263 -1.4687
H -0.8051 0.1094 -1.8873
H -1.0197 -0.1132 2.4208

Harmonic vibrations (cm^-1): 28, 37, 53, 61, 67, 95, 126, 150, 209, 222, 299, 322, 380, 440, 494, 506, 530, 610, 616, 674, 723, 818, 852, 868, 899, 949, 1014, 1019, 1057, 1072, 1075, 1112, 1140, 1162, 1167, 1257, 1264, 1294, 1304, 1393, 1408, 1414, 1450, 1470, 1480, 1480, 1487, 1488, 1517, 1709, 1776, 1817, 3043, 3068, 3078, 3103, 3113, 3143, 3151, 3166, 3174, 3185, 3525
Zero-point energy: 4.997 eV
Entropy at 298.15 K (vibrations below 60 cm^-1 counted as 60): 491.2 J/(mol K)
Rotational constants (GHz): 1.637, 0.526, 0.435